## Computed bond lengths and angles (gas phase, atoms numbered as in the SMILES, hydrogens last)

### COC(=O)c1cccc2nc(Cl)ncc12

{"bond": "C1-O2", "length_angstrom": 1.433}
{"bond": "O2-C3", "length_angstrom": 1.340}
{"bond": "C3=O4", "length_angstrom": 1.207}
{"bond": "C3-C5", "length_angstrom": 1.491}
{"bond": "C5:C6", "length_angstrom": 1.377}
{"bond": "C6:C7", "length_angstrom": 1.411}
{"bond": "C7:C8", "length_angstrom": 1.368}
{"bond": "C8:C9", "length_angstrom": 1.414}
{"bond": "C9:N10", "length_angstrom": 1.363}
{"bond": "N10:C11", "length_angstrom": 1.300}
{"bond": "C11-Cl12", "length_angstrom": 1.724}
{"bond": "C11:N13", "length_angstrom": 1.350}
{"bond": "N13:C14", "length_angstrom": 1.314}
{"bond": "C14:C15", "length_angstrom": 1.421}
{"bond": "C15:C5", "length_angstrom": 1.428}
{"bond": "C15:C9", "length_angstrom": 1.412}

{"angle": "C1-O2-C3", "value_degrees": 114.3}
{"angle": "O2-C3-O4", "value_degrees": 122.8}
{"angle": "O2-C3-C5", "value_degrees": 112.0}
{"angle": "O4-C3-C5", "value_degrees": 125.2}
{"angle": "C3-C5-C6", "value_degrees": 119.4}
{"angle": "C3-C5-C15", "value_degrees": 121.3}
{"angle": "C6-C5-C15", "value_degrees": 119.3}
{"angle": "C5-C6-C7", "value_degrees": 121.2}
{"angle": "C6-C7-C8", "value_degrees": 120.6}
{"angle": "C7-C8-C9", "value_degrees": 119.6}
{"angle": "C8-C9-N10", "value_degrees": 117.8}
{"angle": "C8-C9-C15", "value_degrees": 120.4}
{"angle": "N10-C9-C15", "value_degrees": 121.8}
{"angle": "C9-N10-C11", "value_degrees": 115.8}

### COC(=O)c1cccc2nccc(OC)c12

{"bond": "C1-O2", "length_angstrom": 1.430}
{"bond": "O2-C3", "length_angstrom": 1.341}
{"bond": "C3=O4", "length_angstrom": 1.204}
{"bond": "C3-C5", "length_angstrom": 1.496}
{"bond": "C5:C6", "length_angstrom": 1.374}
{"bond": "C6:C7", "length_angstrom": 1.408}
{"bond": "C7:C8", "length_angstrom": 1.369}
{"bond": "C8:C9", "length_angstrom": 1.414}
{"bond": "C9:N10", "length_angstrom": 1.366}
{"bond": "N10:C11", "length_angstrom": 1.310}
{"bond": "C11:C12", "length_angstrom": 1.411}
{"bond": "C12:C13", "length_angstrom": 1.373}
{"bond": "C13-O14", "length_angstrom": 1.345}
{"bond": "O14-C15", "length_angstrom": 1.418}
{"bond": "C13:C16", "length_angstrom": 1.426}
{"bond": "C16:C5", "length_angstrom": 1.421}
{"bond": "C16:C9", "length_angstrom": 1.418}

{"angle": "C1-O2-C3", "value_degrees": 114.1}
{"angle": "O2-C3-O4", "value_degrees": 123.9}
{"angle": "O2-C3-C5", "value_degrees": 111.1}
{"angle": "O4-C3-C5", "value_degrees": 124.8}
{"angle": "C3-C5-C6", "value_degrees": 116.8}
{"angle": "C3-C5-C16", "value_degrees": 123.1}
{"angle": "C6-C5-C16", "value_degrees": 120.1}
{"angle": "C5-C6-C7", "value_degrees": 120.8}
{"angle": "C6-C7-C8", "value_degrees": 120.2}
{"angle": "C7-C8-C9", "value_degrees": 120.6}
{"angle": "C8-C9-N10", "value_degrees": 117.0}
{"angle": "C8-C9-C16", "value_degrees": 119.4}
{"angle": "N10-C9-C16", "value_degrees": 123.5}
{"angle": "C9-N10-C11", "value_degrees": 116.8}

### COC(=O)c1cccc2onc([C@@H](O)[C@@H]3C[C@H]4CCNC[C@@H]4C3)c12

{"bond": "C1-O2", "length_angstrom": 1.435}
{"bond": "O2-C3", "length_angstrom": 1.334}
{"bond": "C3=O4", "length_angstrom": 1.211}
{"bond": "C3-C5", "length_angstrom": 1.484}
{"bond": "C5:C6", "length_angstrom": 1.389}
{"bond": "C6:C7", "length_angstrom": 1.402}
{"bond": "C7:C8", "length_angstrom": 1.380}
{"bond": "C8:C9", "length_angstrom": 1.391}
{"bond": "C9:O10", "length_angstrom": 1.342}
{"bond": "O10:N11", "length_angstrom": 1.398}
{"bond": "N11:C12", "length_angstrom": 1.305}
{"bond": "C12-C13", "length_angstrom": 1.508}
{"bond": "C13-O14", "length_angstrom": 1.408}
{"bond": "C13-C15", "length_angstrom": 1.530}
{"bond": "C15-C16", "length_angstrom": 1.551}
{"bond": "C16-C17", "length_angstrom": 1.523}
{"bond": "C17-C18", "length_angstrom": 1.516}
{"bond": "C18-C19", "length_angstrom": 1.526}
{"bond": "C19-N20", "length_angstrom": 1.461}
{"bond": "N20-C21", "length_angstrom": 1.462}
{"bond": "C21-C22", "length_angstrom": 1.513}
{"bond": "C22-C23", "length_angstrom": 1.523}
{"bond": "C12:C24", "length_angstrom": 1.451}
{"bond": "C24:C5", "length_angstrom": 1.414}
{"bond": "C24:C9", "length_angstrom": 1.394}
{"bond": "C23-C15", "length_angstrom": 1.553}
{"bond": "C22-C17", "length_angstrom": 1.524}

{"angle": "C1-O2-C3", "value_degrees": 114.6}
{"angle": "O2-C3-O4", "value_degrees": 122.3}
{"angle": "O2-C3-C5", "value_degrees": 112.3}
{"angle": "O4-C3-C5", "value_degrees": 125.4}
{"angle": "C3-C5-C6", "value_degrees": 118.2}
{"angle": "C3-C5-C24", "value_degrees": 123.5}
{"angle": "C6-C5-C24", "value_degrees": 118.2}
{"angle": "C5-C6-C7", "value_degrees": 122.0}
{"angle": "C6-C7-C8", "value_degrees": 120.9}
{"angle": "C7-C8-C9", "value_degrees": 116.3}
{"angle": "C8-C9-O10", "value_degrees": 124.0}
{"angle": "C8-C9-C24", "value_degrees": 124.9}
{"angle": "O10-C9-C24", "value_degrees": 111.0}
{"angle": "C9-O10-N11", "value_degrees": 107.6}

### COC(=O)c1cccc2onc([C@@H](O)[C@@H]3C[C@H]4CNCC[C@H]4C3)c12

{"bond": "C1-O2", "length_angstrom": 1.434}
{"bond": "O2-C3", "length_angstrom": 1.339}
{"bond": "C3=O4", "length_angstrom": 1.205}
{"bond": "C3-C5", "length_angstrom": 1.488}
{"bond": "C5:C6", "length_angstrom": 1.386}
{"bond": "C6:C7", "length_angstrom": 1.403}
{"bond": "C7:C8", "length_angstrom": 1.382}
{"bond": "C8:C9", "length_angstrom": 1.391}
{"bond": "C9:O10", "length_angstrom": 1.348}
{"bond": "O10:N11", "length_angstrom": 1.392}
{"bond": "N11:C12", "length_angstrom": 1.302}
{"bond": "C12-C13", "length_angstrom": 1.502}
{"bond": "C13-O14", "length_angstrom": 1.415}
{"bond": "C13-C15", "length_angstrom": 1.533}
{"bond": "C15-C16", "length_angstrom": 1.546}
{"bond": "C16-C17", "length_angstrom": 1.536}
{"bond": "C17-C18", "length_angstrom": 1.528}
{"bond": "C18-N19", "length_angstrom": 1.459}
{"bond": "N19-C20", "length_angstrom": 1.459}
{"bond": "C20-C21", "length_angstrom": 1.525}
{"bond": "C21-C22", "length_angstrom": 1.528}
{"bond": "C22-C23", "length_angstrom": 1.526}
{"bond": "C12:C24", "length_angstrom": 1.445}
{"bond": "C24:C5", "length_angstrom": 1.410}
{"bond": "C24:C9", "length_angstrom": 1.392}
{"bond": "C23-C15", "length_angstrom": 1.542}
{"bond": "C22-C17", "length_angstrom": 1.536}

{"angle": "C1-O2-C3", "value_degrees": 114.4}
{"angle": "O2-C3-O4", "value_degrees": 123.7}
{"angle": "O2-C3-C5", "value_degrees": 112.2}
{"angle": "O4-C3-C5", "value_degrees": 124.1}
{"angle": "C3-C5-C6", "value_degrees": 116.5}
{"angle": "C3-C5-C24", "value_degrees": 125.4}
{"angle": "C6-C5-C24", "value_degrees": 118.1}
{"angle": "C5-C6-C7", "value_degrees": 121.8}
{"angle": "C6-C7-C8", "value_degrees": 121.2}
{"angle": "C7-C8-C9", "value_degrees": 116.1}
{"angle": "C8-C9-O10", "value_degrees": 124.7}
{"angle": "C8-C9-C24", "value_degrees": 124.5}
{"angle": "O10-C9-C24", "value_degrees": 110.8}
{"angle": "C9-O10-N11", "value_degrees": 107.4}

### COC(=O)c1ccccc1[C@@H](C)c1nnon1

{"bond": "C1-O2", "length_angstrom": 1.432}
{"bond": "O2-C3", "length_angstrom": 1.341}
{"bond": "C3=O4", "length_angstrom": 1.209}
{"bond": "C3-C5", "length_angstrom": 1.490}
{"bond": "C5:C6", "length_angstrom": 1.398}
{"bond": "C6:C7", "length_angstrom": 1.386}
{"bond": "C7:C8", "length_angstrom": 1.389}
{"bond": "C8:C9", "length_angstrom": 1.388}
{"bond": "C9:C10", "length_angstrom": 1.395}
{"bond": "C10-C11", "length_angstrom": 1.520}
{"bond": "C11-C12", "length_angstrom": 1.528}
{"bond": "C11-C13", "length_angstrom": 1.491}
{"bond": "C13:N14", "length_angstrom": 1.388}
{"bond": "N14:N15", "length_angstrom": 1.252}
{"bond": "N15:O16", "length_angstrom": 1.393}
{"bond": "O16:N17", "length_angstrom": 1.359}
{"bond": "C10:C5", "length_angstrom": 1.404}
{"bond": "N17:C13", "length_angstrom": 1.298}

{"angle": "C1-O2-C3", "value_degrees": 114.4}
{"angle": "O2-C3-O4", "value_degrees": 122.6}
{"angle": "O2-C3-C5", "value_degrees": 111.9}
{"angle": "O4-C3-C5", "value_degrees": 125.4}
{"angle": "C3-C5-C6", "value_degrees": 118.4}
{"angle": "C3-C5-C10", "value_degrees": 121.7}
{"angle": "C6-C5-C10", "value_degrees": 119.9}
{"angle": "C5-C6-C7", "value_degrees": 120.9}
{"angle": "C6-C7-C8", "value_degrees": 119.4}
{"angle": "C7-C8-C9", "value_degrees": 119.9}
{"angle": "C8-C9-C10", "value_degrees": 121.6}
{"angle": "C9-C10-C11", "value_degrees": 118.6}
{"angle": "C9-C10-C5", "value_degrees": 118.2}
{"angle": "C11-C10-C5", "value_degrees": 123.2}